# Calculated bond strengths of COP(C)(=O)OCC(F)F (gas phase, 298.15 K, ±0.5 kcal/mol)

| bond | radicals formed | bond dissociation enthalpy (kcal/mol) |
| --- | --- | --- |
| C-O | [CH3] + CP([O])(=O)OCC(F)F | 90.8 |
| O-P | C[O] + C[P](=O)OCC(F)F | 110.4 |
| C-P | CO[P](=O)OCC(F)F + [CH3] | 95.2 |
| O-P | CO[P](C)=O + [O]CC(F)F | 110.9 |
| C-O | COP(C)([O])=O + [CH2]C(F)F | 91.9 |
| C-C | [CH2]OP(C)(=O)OC + F[CH]F | 93.0 |
| C-F | COP(C)(=O)OC[CH]F + [F] | 119.6 |
| C-H | [CH2]OP(C)(=O)OCC(F)F + [H] | 99.8 |
| C-H | [CH2]P(=O)(OC)OCC(F)F + [H] | 103.3 |
| C-H | COP(C)(=O)O[CH]C(F)F + [H] | 98.9 |
| C-H | COP(C)(=O)OC[C](F)F + [H] | 101.8 |